Electron affinities of radicals, calculated (gas phase, 298.15 K, machine-learned potential, ±1.9 kJ/mol)

radical: anion, electron affinity (kJ/mol)
C=CC=C(Cl)C(=O)[S]: C=CC=C(Cl)C(=O)[S-], 306.1